## Geometry (computed, gas phase, Å, at the energy minimum)

### C[Si](C)(C)N(O)c1cn[nH]n1, C5H12N4OSi

Rotational constants (GHz): 1.755, 0.656, 0.564

23
C[Si](C)(C)N(O)c1cn[nH]n1 C5H12N4OSi
N -0.631 1.066 -1.791
H -0.884 1.905 -3.637
H 0.582 2.300 2.051
C 0.262 -0.927 2.573
H 0.862 -0.483 3.369
H -1.439 -2.336 0.305
H -1.619 -1.935 -2.655
C -0.080 1.841 1.314
N -0.713 -0.632 -0.129
H -0.033 2.421 0.395
C -0.879 -0.194 -1.434
C 2.162 -0.020 0.341
H 2.242 0.552 -0.585
O -0.624 -2.064 -0.126
H 2.887 0.383 1.050
C -1.344 -0.903 -2.557
Si 0.434 0.082 1.022
H -1.099 1.890 1.698
N -1.386 -0.063 -3.590
H -0.773 -0.952 2.914
H 2.435 -1.054 0.129
H 0.602 -1.951 2.424
N -0.964 1.074 -3.082

### C[Si](C)(C)N(c1ccc(C#N)s1)[C@@H]1CC[C@@H]2CCC[C@@]21/C=N/O, C17H25N3OSSi

Rotational constants (GHz): 0.284, 0.224, 0.148

48
C[Si](C)(C)N(c1ccc(C#N)s1)[C@@H]1CC[C@@H]2CCC[C@@]21/C=N/O C17H25N3OSSi
H 0.398 -0.606 -3.957
C -0.251 -0.704 -3.087
H 0.073 -3.765 -0.109
H 1.516 -0.692 -1.823
C 2.947 -2.120 0.156
C 0.152 1.195 2.280
C -0.926 0.637 -2.721
C 0.988 2.068 -2.586
C -0.278 0.077 1.619
H 1.421 3.057 -2.727
H 1.738 1.338 -2.895
H 0.962 -4.445 1.251
H -3.230 3.653 0.782
C -0.649 0.850 -1.194
N -3.978 1.304 4.781
H 0.872 -1.703 3.538
H 1.356 1.399 -0.526
H 3.604 -2.837 0.653
C 1.763 -1.744 2.912
H 0.240 2.751 -0.667
H -1.248 -1.139 -0.644
H -2.772 0.723 -0.547
C -3.048 1.124 4.112
H -0.953 2.722 -3.251
H -0.636 2.547 3.847
H -1.009 -1.448 -3.332
N -1.988 2.546 -0.067
C -0.776 1.670 3.236
H 3.461 -1.158 0.138
C -1.911 0.901 3.295
H -0.531 -3.553 1.535
C -1.897 1.374 -0.554
H 0.646 -2.225 -1.790
O -3.290 2.766 0.419
C 0.373 -3.585 0.924
H -1.996 0.585 -2.924
C 0.524 -1.144 -1.844
H 2.814 -2.454 -0.871
S -1.843 -0.424 2.200
C 0.555 1.820 -1.134
C -0.301 -0.577 -0.695
H 1.095 1.668 2.055
H 2.325 -0.823 3.066
Si 1.352 -2.006 1.116
H -0.134 1.718 -4.451
H 2.380 -2.576 3.258
N 0.383 -0.626 0.604
C -0.296 1.859 -3.382